Calculated isomers (gas phase, 298.15 K, ±0.2 kcal/mol)

**C8H7F2N**

isomer: relative enthalpy (kcal/mol)
N#C/C=C/C=C/C=C\C(F)F: 2.1
N#C/C=C/C=C\C=C/C(F)F: 4.0
N#C/C=C/C=C/C=C/C(F)F: 0.0
N#C/C=C/C=C\C=C\C(F)F: 1.7

**C10H10BrNO2**

Nc1ccc(/C(O)=C/C(=O)CBr)cc1: 0.0
Nc1ccc(/C(O)=C\C(=O)CBr)cc1: 13.1

**C11H12ClNO**

CC(=O)Nc1cccc(/C=C\CCl)c1: 1.0
CC(=O)Nc1cccc(/C=C/CCl)c1: 0.0

**C2H3N5O**

O/N=C/c1nnn[nH]1: 1.0
O/N=C\c1nnn[nH]1: 0.0